# Dissociation curves (calculated, isolated molecules, molecules kept rigid in the shapes that they have in contact, zero with the same shapes far apart, from a machine-learned potential, ±0.004 eV)

## fluoride ([F-]) and chlorobenzene (Clc1ccccc1), F···H

{"distance_angstrom": 1.20, "interaction_energy_ev": -0.444}
{"distance_angstrom": 1.40, "interaction_energy_ev": -0.826}
{"distance_angstrom": 1.60, "interaction_energy_ev": -0.908}
{"distance_angstrom": 1.80, "interaction_energy_ev": -0.864}
{"distance_angstrom": 2.00, "interaction_energy_ev": -0.775}
{"distance_angstrom": 2.30, "interaction_energy_ev": -0.631}
{"distance_angstrom": 2.60, "interaction_energy_ev": -0.508}
{"distance_angstrom": 3.10, "interaction_energy_ev": -0.359}
{"distance_angstrom": 3.60, "interaction_energy_ev": -0.262}
{"distance_angstrom": 4.60, "interaction_energy_ev": -0.151}
{"distance_angstrom": 5.60, "interaction_energy_ev": -0.095}
{"distance_angstrom": 7.60, "interaction_energy_ev": -0.047}

## COCF and c1cnc[nH]1, O···H

{"distance_angstrom": 1.54, "interaction_energy_ev": -0.067}
{"distance_angstrom": 1.74, "interaction_energy_ev": -0.221}
{"distance_angstrom": 1.94, "interaction_energy_ev": -0.254}
{"distance_angstrom": 2.14, "interaction_energy_ev": -0.238}
{"distance_angstrom": 2.34, "interaction_energy_ev": -0.205}
{"distance_angstrom": 2.64, "interaction_energy_ev": -0.155}
{"distance_angstrom": 2.94, "interaction_energy_ev": -0.115}
{"distance_angstrom": 3.44, "interaction_energy_ev": -0.071}
{"distance_angstrom": 3.94, "interaction_energy_ev": -0.046}
{"distance_angstrom": 4.94, "interaction_energy_ev": -0.022}
{"distance_angstrom": 5.94, "interaction_energy_ev": -0.012}
{"distance_angstrom": 7.94, "interaction_energy_ev": -0.005}

## CC(C)CCF and acetamide (CC(N)=O), F···C

{"distance_angstrom": 2.86, "interaction_energy_ev": -0.143}
{"distance_angstrom": 3.06, "interaction_energy_ev": -0.205}
{"distance_angstrom": 3.26, "interaction_energy_ev": -0.220}
{"distance_angstrom": 3.46, "interaction_energy_ev": -0.211}
{"distance_angstrom": 3.66, "interaction_energy_ev": -0.191}
{"distance_angstrom": 3.96, "interaction_energy_ev": -0.156}
{"distance_angstrom": 4.26, "interaction_energy_ev": -0.124}
{"distance_angstrom": 4.76, "interaction_energy_ev": -0.082}
{"distance_angstrom": 5.26, "interaction_energy_ev": -0.055}
{"distance_angstrom": 6.26, "interaction_energy_ev": -0.026}
{"distance_angstrom": 7.26, "interaction_energy_ev": -0.015}
{"distance_angstrom": 9.26, "interaction_energy_ev": -0.006}

## C#C[C@@H](C)CO and ammonia (N), H···N

{"distance_angstrom": 1.50, "interaction_energy_ev": -0.127}
{"distance_angstrom": 1.70, "interaction_energy_ev": -0.330}
{"distance_angstrom": 1.90, "interaction_energy_ev": -0.374}
{"distance_angstrom": 2.10, "interaction_energy_ev": -0.350}
{"distance_angstrom": 2.30, "interaction_energy_ev": -0.301}
{"distance_angstrom": 2.60, "interaction_energy_ev": -0.223}
{"distance_angstrom": 2.90, "interaction_energy_ev": -0.157}
{"distance_angstrom": 3.40, "interaction_energy_ev": -0.085}
{"distance_angstrom": 3.90, "interaction_energy_ev": -0.046}
{"distance_angstrom": 4.90, "interaction_energy_ev": -0.015}
{"distance_angstrom": 5.90, "interaction_energy_ev": -0.006}
{"distance_angstrom": 7.90, "interaction_energy_ev": -0.003}